Effects of one substituent, computed (isolated molecules, 298.15 K, from a machine-learned potential, ±0.5 kcal/mol):

**Bond dissociation enthalpy**

substituent: molecule; product; bond dissociation enthalpy (kcal/mol)
H: C#CCC(=O)OC(C)=O; C#CCC(=O)O[C]=O + [CH3]; 92.3
tert-butyl: C#CCC(=O)OC(=O)CC(C)(C)C; C#CCC(=O)O[C]=O + [CH2]C(C)(C)C; 92.1
trimethylsilyl: C#CCC(=O)OC(=O)C[Si](C)(C)C; C#CCC(=O)O[C]=O + [CH2][Si](C)(C)C; 92.2
carboxymethyl: C#CCC(=O)OC(=O)CCC(=O)O; C#CCC(=O)O[C]=O + [CH2]CC(=O)O; 91.8
carbamoyl: C#CCC(=O)OC(=O)CC(N)=O; C#CCC(=O)O[C]=O + [CH2]C(N)=O; 86.8

**Deprotonation enthalpy**

substituent: molecule; product; deprotonation enthalpy (kcal/mol)
carbamoyl: CC(=O)OCCCC(N)=O; CC(=O)OCC[CH-]C(N)=O; 370.4
acetyl: CC(=O)CCCOC(C)=O; CC(=O)[CH-]CCOC(C)=O; 359.3
methylsulfonyl: CC(=O)OCCCS(C)(=O)=O; CC(=O)OCC[CH-]S(C)(=O)=O; 363.9
carboxy: CC(=O)OCCCC(=O)O; CC(=O)OCC[CH-]C(=O)O; 364.6
methoxycarbonyl: COC(=O)CCCOC(C)=O; COC(=O)[CH-]CCOC(C)=O; 366.1

**Proton affinity**

substituent: molecule; product; proton affinity (kcal/mol)
formyl: CNS(=O)(=O)c1cccc(C=O)c1; CNS(=O)(=[OH+])c1cccc(C=O)c1; 194.8
acetyl: CNS(=O)(=O)c1cccc(C(C)=O)c1; CNS(=O)(=[OH+])c1cccc(C(C)=O)c1; 196.7
amino: CNS(=O)(=O)c1cccc(N)c1; CNS(=O)(=[OH+])c1cccc(N)c1; 201.3
phenyl: CNS(=O)(=O)c1cccc(-c2ccccc2)c1; CNS(=O)(=[OH+])c1cccc(-c2ccccc2)c1; 200.0
methoxy: CNS(=O)(=O)c1cccc(OC)c1; CNS(=O)(=[OH+])c1cccc(OC)c1; 199.8